Enthalpies of isomers of C7H12O, computed (gas phase, 298.15 K, machine-learned potential, ±0.18 kcal/mol)

isomer	enthalpy above the lowest of these (kcal/mol)
C=CC/C=C/CCO	0.0
C=CC/C=C\CCO	0.5